## Conformers (computed, isolated molecules, atoms numbered as in the SMILES, hydrogens last, machine-learned potential, ±0.4 kJ/mol)

### C=C/C=C(/C(=O)CCl)c1ccncc1

| conformer | shape | energy above the lowest (kJ/mol) |
| --- | --- | --- |
| 1 | C1-C2-C3-C4 -179°; C3-C4-C5-O6 16°; C4-C5-C7-Cl8 65°; C3-C4-C9-C10 65° | 0.00 |
| 2 | C1-C2-C3-C4 178°; C3-C4-C5-O6 -170°; C4-C5-C7-Cl8 67°; C3-C4-C9-C10 122° | 0.39 |
| 3 | C1-C2-C3-C4 180°; C3-C4-C5-O6 0°; C4-C5-C7-Cl8 180°; C3-C4-C9-C10 -90° | 3.51 |

### CS(=O)(=O)CC(=C=O)CC#N

| conformer | shape | energy above the lowest (kJ/mol) |
| --- | --- | --- |
| 1 | C1-S2-C5-C6 68°; S2-C5-C6-C7 -106°; C5-C6-C9-C10 64° | 0.00 |
| 2 | C1-S2-C5-C6 -173°; S2-C5-C6-C7 -96°; C5-C6-C9-C10 58° | 0.24 |
| 3 | C1-S2-C5-C6 66°; S2-C5-C6-C7 51°; C5-C6-C9-C10 60° | 2.96 |
| 4 | C1-S2-C5-C6 -176°; S2-C5-C6-C7 -96°; C5-C6-C9-C10 173° | 7.55 |
| 5 | C1-S2-C5-C6 60°; S2-C5-C6-C7 73°; C5-C6-C9-C10 -58° | 9.90 |

### CC(C)CNC(=O)CC(N)=O

| conformer | shape | energy above the lowest (kJ/mol) |
| --- | --- | --- |
| 1 | C1-C2-C4-N5 175°; C2-C4-N5-C6 -81°; C4-N5-C6-O7 -1°; N5-C6-C8-C9 128°; C6-C8-C9-N10 44°; hydrogen bond N10-H···O7 2.00 Å | 0.00 |
| 2 | C1-C2-C4-N5 62°; C2-C4-N5-C6 101°; C4-N5-C6-O7 2°; N5-C6-C8-C9 122°; C6-C8-C9-N10 46°; hydrogen bond N10-H···O7 2.03 Å | 0.55 |
| 3 | C1-C2-C4-N5 62°; C2-C4-N5-C6 83°; C4-N5-C6-O7 6°; N5-C6-C8-C9 44°; C6-C8-C9-N10 129°; hydrogen bond N5-H···O11 2.00 Å | 0.71 |
| 4 | C1-C2-C4-N5 -174°; C2-C4-N5-C6 85°; C4-N5-C6-O7 1°; N5-C6-C8-C9 -34°; C6-C8-C9-N10 -126°; hydrogen bond N5-H···O11 2.00 Å | 1.89 |
| 5 | C1-C2-C4-N5 176°; C2-C4-N5-C6 104°; C4-N5-C6-O7 0°; N5-C6-C8-C9 -36°; C6-C8-C9-N10 -128°; hydrogen bond N5-H···O11 1.98 Å | 2.47 |